Reaction energies, computed (isolated molecules, 298.15 K, machine-learned potential, ±3 kJ/mol)

| reaction | type | heat of reaction (kJ/mol) |
| --- | --- | --- |
| CC(C)(C)c1cccc(CCC#N)c1 + O -> CC(C)(C)c1cccc(CCC(N)=O)c1 | addition of water to the C≡N bond | -74.2 |
| CC(C)(C)c1cccc(CCC(N)=O)c1 + C -> CCCc1cccc(C(C)(C)C)c1 + NC=O | exchange of groups with methane | 41.4 |
| CC(C)(C)c1cccc(CCC2CC2)c1 + [H][H] -> CC(C)CCc1cccc(C(C)(C)C)c1 | opening of the three-membered ring with hydrogen | -156.0 |
| CC(C)(C)c1cccc(CCC=O)c1 + [H][H] -> CC(C)(C)c1cccc(CCCO)c1 | hydrogenation of the C=O bond | -70.3 |
| CC(C)(C)c1cccc(CCCO)c1 -> C=CCc1cccc(C(C)(C)C)c1 + O | loss of water | 37.9 |
| CC(C)(C)c1cccc(CCCl)c1 + ClCl -> CC(C)(C)c1cccc(CC(Cl)Cl)c1 + Cl | chlorination of a saturated carbon | -114.7 |